Calculated positions (Å), relaxed molecules. Atoms in the order of the SMILES, hydrogens last

O=C(O)CC/N=C/c1ccncc1:

Bonds of each atom but hydrogen, with their lengths:
O1: C2 1.203
C2: O1 1.203, O3 1.347, C4 1.504
O3: C2 1.347, H14 0.965
C4: C2 1.504, C5 1.519, H15 1.090, H16 1.088
C5: C4 1.519, N6 1.451, H17 1.095, H18 1.090
N6: C5 1.451, C7 1.271
C7: N6 1.271, C8 1.472, H19 1.093
C8: C7 1.472, C9 1.394, C13 1.390
C9: C8 1.394, C10 1.386, H20 1.080
C10: C9 1.386, N11 1.339, H21 1.082
N11: C10 1.339, C12 1.333
C12: N11 1.333, C13 1.391, H22 1.083
C13: C8 1.390, C12 1.391, H23 1.082

Angles: O1–C2–O3 123°, O1–C2–C4 126°, O3–C2–C4 112°, C2–C4–C5 112°, C4–C5–N6 109°, C5–N6–C7 117°, N6–C7–C8 122°, C7–C8–C9 122°, C7–C8–C13 120°, C9–C8–C13 118°, C8–C9–C10 119°, C9–C10–N11 124°, C10–N11–C12 117°, N11–C12–C13 124°, C8–C13–C12 119°

N6=C7 E: C5 and C8 on opposite sides

23
O=C(O)CC/N=C/c1ccncc1
O 0.948 -0.807 -2.611
C -0.202 -1.071 -2.847
O -0.861 -0.563 -3.906
C -1.067 -2.007 -2.048
C -0.499 -2.255 -0.661
N -0.641 -1.055 0.142
C 0.434 -0.491 0.520
C 0.423 0.741 1.325
C -0.762 1.349 1.736
C -0.684 2.506 2.495
N 0.466 3.084 2.864
C 1.592 2.495 2.463
C 1.624 1.333 1.699
H -0.232 0.000 -4.374
H -1.130 -2.941 -2.607
H -2.073 -1.596 -1.989
H 0.543 -2.581 -0.739
H -1.079 -3.045 -0.184
H 1.418 -0.890 0.259
H -1.714 0.918 1.464
H -1.587 2.999 2.830
H 2.515 2.973 2.766
H 2.570 0.901 1.402

C#CC/C=C/C=C\C=C\c1ccc(Cl)cc1:

Bonds of each atom but hydrogen, with their lengths:
C1: C2 1.205, H17 1.062
C2: C1 1.205, C3 1.460
C3: C2 1.460, C4 1.503, H18 1.093, H19 1.093
C4: C3 1.503, C5 1.340, H20 1.085
C5: C4 1.340, C6 1.449, H21 1.082
C6: C5 1.449, C7 1.352, H22 1.084
C7: C6 1.352, C8 1.444, H23 1.084
C8: C7 1.444, C9 1.347, H24 1.082
C9: C8 1.347, C10 1.461, H25 1.086
C10: C9 1.461, C11 1.399, C16 1.401
C11: C10 1.399, C12 1.388, H26 1.081
C12: C11 1.388, C13 1.387, H27 1.080
C13: C12 1.387, Cl14 1.731, C15 1.391
Cl14: C13 1.731
C15: C13 1.391, C16 1.385, H28 1.080
C16: C10 1.401, C15 1.385, H29 1.081

Angles: C1–C2–C3 180°, C2–C3–C4 114°, C3–C4–C5 125°, C4–C5–C6 123°, C5–C6–C7 126°, C6–C7–C8 126°, C7–C8–C9 122°, C8–C9–C10 127°, C9–C10–C11 119°, C9–C10–C16 123°, C11–C10–C16 118°, C10–C11–C12 122°, C11–C12–C13 119°, C12–C13–Cl14 120°, C12–C13–C15 121°, Cl14–C13–C15 119°, C13–C15–C16 119°, C10–C16–C15 121°

C4=C5 E: C3 and C6 on opposite sides
C6=C7 Z: C5 and C8 on the same side
C8=C9 E: C7 and C10 on opposite sides

29
C#CC/C=C/C=C\C=C\c1ccc(Cl)cc1
C 2.653 2.984 1.985
C 3.424 2.725 1.096
C 4.354 2.408 0.016
C 3.852 1.376 -0.954
C 2.659 0.769 -0.894
C 2.235 -0.220 -1.864
C 1.050 -0.870 -1.867
C -0.013 -0.703 -0.904
C -1.166 -1.395 -0.977
C -2.300 -1.303 -0.060
C -3.385 -2.168 -0.239
C -4.489 -2.133 0.602
C -4.515 -1.215 1.641
Cl -5.884 -1.154 2.699
C -3.454 -0.338 1.844
C -2.359 -0.386 0.997
H 1.985 3.221 2.776
H 5.297 2.066 0.450
H 4.593 3.326 -0.527
H 4.537 1.124 -1.757
H 1.988 1.033 -0.087
H 2.940 -0.447 -2.655
H 0.865 -1.586 -2.659
H 0.137 0.005 -0.099
H -1.283 -2.105 -1.791
H -3.360 -2.883 -1.050
H -5.320 -2.807 0.457
H -3.495 0.373 2.656
H -1.545 0.305 1.164

CO[C@@H](CC=O)C(=O)O:

Bonds of each atom but hydrogen, with their lengths:
C1: O2 1.425, H10 1.092, H11 1.089, H12 1.085
O2: C1 1.425, C3 1.417
C3: O2 1.417, C4 1.514, C7 1.529, H13 1.091
C4: C3 1.514, C5 1.503, H14 1.093, H15 1.092
C5: C4 1.503, O6 1.208, H16 1.102
O6: C5 1.208
C7: C3 1.529, O8 1.198, O9 1.337
O8: C7 1.198
O9: C7 1.337, H17 0.972

Angles: C1–O2–C3 114°, O2–C3–C4 110°, O2–C3–C7 110°, C4–C3–C7 110°, C3–C4–C5 112°, C4–C5–O6 124°, C3–C7–O8 122°, C3–C7–O9 114°, O8–C7–O9 123°

C3 [C@@H]: H13, C4, C7 clockwise seen from O2

17
CO[C@@H](CC=O)C(=O)O
C 0.064 -1.708 1.210
O -0.567 -0.913 0.210
C -0.090 0.421 0.164
C 0.294 0.772 -1.258
C 1.543 0.065 -1.704
O 2.244 -0.592 -0.972
C -1.164 1.388 0.664
O -0.983 2.570 0.732
O -2.317 0.804 1.005
H -0.115 -1.297 2.206
H 1.135 -1.765 1.020
H -0.376 -2.698 1.143
H 0.779 0.539 0.813
H 0.457 1.849 -1.348
H -0.517 0.518 -1.944
H 1.807 0.190 -2.767
H -2.196 -0.143 0.824